Computed conformers (isolated molecules, atoms numbered as in the SMILES, hydrogens last, ±0.4 kJ/mol):

**CC(=O)CN(C=O)CCC(=O)O**

conformer	shape	relative energy (kJ/mol)
1	C1-C2-C4-N5 167°; C2-C4-N5-C6 75°; C4-N5-C6-O7 -170°; C4-N5-C8-C9 85°; N5-C8-C9-C10 -79°	0.0
2	C1-C2-C4-N5 150°; C2-C4-N5-C6 -66°; C4-N5-C6-O7 0°; C4-N5-C8-C9 -77°; N5-C8-C9-C10 -73°; hydrogen bond O12-H···O3 1.78 Å	5.3
3	C1-C2-C4-N5 52°; C2-C4-N5-C6 -95°; C4-N5-C6-O7 3°; C4-N5-C8-C9 -69°; N5-C8-C9-C10 -68°	7.7
4	C1-C2-C4-N5 -169°; C2-C4-N5-C6 85°; C4-N5-C6-O7 6°; C4-N5-C8-C9 -80°; N5-C8-C9-C10 -68°	8.6

**FC(F)[SiH2]Cc1ccccc1**

conformer	shape	relative energy (kJ/mol)
1	F1-C2-Si4-C5 172°; C2-Si4-C5-C6 55°; Si4-C5-C6-C7 83°	0.0
2	F1-C2-Si4-C5 58°; C2-Si4-C5-C6 180°; Si4-C5-C6-C7 -89°	2.1
3	F1-C2-Si4-C5 -69°; C2-Si4-C5-C6 71°; Si4-C5-C6-C7 -90°	4.7
4	F1-C2-Si4-C5 -171°; C2-Si4-C5-C6 -61°; Si4-C5-C6-C7 -80°	8.0

**C#C[C@H]1OCCC[C@H](C(=O)Oc2nn[nH]n2)S1**

conformer	shape	relative energy (kJ/mol)
1	C7-C8-C9-O10 -31°; C8-C9-O11-C12 175°; C9-O11-C12-N13 -85°	0.0
2	C7-C8-C9-O10 21°; C8-C9-O11-C12 -176°; C9-O11-C12-N13 85°	0.2
3	C7-C8-C9-O10 103°; C8-C9-O11-C12 -179°; C9-O11-C12-N13 86°	1.5
4	C7-C8-C9-O10 -44°; C8-C9-O11-C12 179°; C9-O11-C12-N13 90°	3.0
5	C7-C8-C9-O10 -8°; C8-C9-O11-C12 177°; C9-O11-C12-N13 -87°	4.5

**C[C@H](CCC(N)=O)[C@@H]1CCCc2[nH]ccc21**

conformer	shape	relative energy (kJ/mol)
1	C1-C2-C3-C4 81°; C2-C3-C4-C5 63°; C3-C4-C5-N6 33°; C4-C5-N6-H25 -19°; C1-C2-C8-C9 -50°	0.0
2	C1-C2-C3-C4 177°; C2-C3-C4-C5 -61°; C3-C4-C5-N6 140°; C4-C5-N6-H25 175°; C1-C2-C8-C9 66°	2.0
3	C1-C2-C3-C4 65°; C2-C3-C4-C5 64°; C3-C4-C5-N6 -140°; C4-C5-N6-H25 -175°; C1-C2-C8-C9 63°	2.3
4	C1-C2-C3-C4 64°; C2-C3-C4-C5 175°; C3-C4-C5-N6 -177°; C4-C5-N6-H25 -176°; C1-C2-C8-C9 61°	4.5

**NS(=O)(=O)c1ccc(C(=O)Cc2ccc(Cl)nc2)cc1CCO**

conformer	shape	relative energy (kJ/mol)
1	H24-N1-S2-O3 -22°; N1-S2-C5-C6 -115°; C7-C8-C9-O10 -180°; C8-C9-C11-C12 -74°; C9-C11-C12-C13 -48°; hydrogen bond O23-H···O3 1.98 Å	0.0
2	H24-N1-S2-O3 -16°; N1-S2-C5-C6 -114°; C7-C8-C9-O10 12°; C8-C9-C11-C12 -84°; C9-C11-C12-C13 -54°	0.2
3	H24-N1-S2-O3 95°; N1-S2-C5-C6 81°; C7-C8-C9-O10 0°; C8-C9-C11-C12 174°; C9-C11-C12-C13 -104°; hydrogen bond N1-H···O23 2.07 Å; hydrogen bond O23-H···O3 2.09 Å	2.7
4	H24-N1-S2-O3 -113°; N1-S2-C5-C6 119°; C7-C8-C9-O10 7°; C8-C9-C11-C12 -77°; C9-C11-C12-C13 124°	5.6
5	H24-N1-S2-O3 132°; N1-S2-C5-C6 -4°; C7-C8-C9-O10 -5°; C8-C9-C11-C12 -173°; C9-C11-C12-C13 -62°	5.6

**N#CCCOC(=O)OCCl**

conformer	shape	relative energy (kJ/mol)
1	C2-C3-C4-O5 -175°; C3-C4-O5-C6 -80°; C4-O5-C6-O7 1°; O5-C6-O8-C9 176°; C6-O8-C9-Cl10 -83°	0.0
2	C2-C3-C4-O5 -60°; C3-C4-O5-C6 -77°; C4-O5-C6-O7 1°; O5-C6-O8-C9 176°; C6-O8-C9-Cl10 -84°	0.2
3	C2-C3-C4-O5 -179°; C3-C4-O5-C6 -177°; C4-O5-C6-O7 0°; O5-C6-O8-C9 -175°; C6-O8-C9-Cl10 83°	1.3
4	C2-C3-C4-O5 65°; C3-C4-O5-C6 -177°; C4-O5-C6-O7 -1°; O5-C6-O8-C9 175°; C6-O8-C9-Cl10 -84°	1.5
5	C2-C3-C4-O5 -66°; C3-C4-O5-C6 177°; C4-O5-C6-O7 0°; O5-C6-O8-C9 175°; C6-O8-C9-Cl10 -83°	2.8